# Calculated bond lengths and angles (isolated molecules, atoms numbered as in the SMILES, hydrogens last)

## O=S(=O)(NCO)c1cccc(CO)c1

bond: length (Å)
O1=S2: 1.435
S2=O3: 1.426
S2-N4: 1.642
N4-C5: 1.455
C5-O6: 1.398
S2-C7: 1.759
C7:C8: 1.387
C8:C9: 1.393
C9:C10: 1.387
C10:C11: 1.398
C11-C12: 1.507
C12-O13: 1.417
C11:C14: 1.388
C14:C7: 1.394
N4-H15: 1.012
C5-H16: 1.086
C5-H17: 1.092
O6-H18: 0.964
C8-H19: 1.080
C9-H20: 1.080
C10-H21: 1.081
C12-H22: 1.089
C12-H23: 1.093
O13-H24: 0.960
C14-H25: 1.082

angle: value (degrees)
O1-S2-O3: 121.2
O1-S2-N4: 109.2
O1-S2-C7: 106.8
O3-S2-N4: 105.9
O3-S2-C7: 109.2
N4-S2-C7: 103.1
S2-N4-C5: 117.0
N4-C5-O6: 114.3
S2-C7-C8: 119.7
S2-C7-C14: 118.8
C8-C7-C14: 121.5
C7-C8-C9: 118.7
C8-C9-C10: 120.2
C9-C10-C11: 120.8

## C=CC[C@@](N)(C#N)CC(=O)O

bond: length (Å)
C1=C2: 1.332
C2-C3: 1.497
C3-C4: 1.541
C4-N5: 1.452
C4-C6: 1.488
C6#N7: 1.157
C4-C8: 1.528
C8-C9: 1.505
C9=O10: 1.203
C9-O11: 1.344
C1-H12: 1.082
C1-H13: 1.080
C2-H14: 1.084
C3-H15: 1.092
C3-H16: 1.090
N5-H17: 1.012
N5-H18: 1.012
C8-H19: 1.090
C8-H20: 1.091
O11-H21: 0.966

angle: value (degrees)
C1-C2-C3: 123.7
C2-C3-C4: 112.8
C3-C4-N5: 108.6
C3-C4-C6: 107.9
C3-C4-C8: 108.6
N5-C4-C6: 113.1
N5-C4-C8: 109.6
C6-C4-C8: 108.9
C4-C6-N7: 177.9
C4-C8-C9: 114.1
C8-C9-O10: 126.1
C8-C9-O11: 111.0
O10-C9-O11: 122.9

## CC(C)[C@@H]1[C@@H](CCc2cnccn2)CC[C@H]2CCC[C@H]21

bond: length (Å)
C1-C2: 1.529
C2-C3: 1.526
C2-C4: 1.553
C4-C5: 1.549
C5-C6: 1.536
C6-C7: 1.528
C7-C8: 1.502
C8:C9: 1.397
C9:N10: 1.331
N10:C11: 1.334
C11:C12: 1.389
C12:N13: 1.333
C5-C14: 1.535
C14-C15: 1.523
C15-C16: 1.525
C16-C17: 1.528
C17-C18: 1.543
C18-C19: 1.547
C19-C20: 1.541
C20-C4: 1.534
N13:C8: 1.336
C20-C16: 1.533
C1-H21: 1.090
C1-H22: 1.092
C1-H23: 1.090
C2-H24: 1.094
C3-H25: 1.092
C3-H26: 1.090
C3-H27: 1.089
C4-H28: 1.097
C5-H29: 1.092
C6-H30: 1.090
C6-H31: 1.092
C7-H32: 1.093
C7-H33: 1.091
C9-H34: 1.083
C11-H35: 1.081
C12-H36: 1.082
C14-H37: 1.092
C14-H38: 1.093
C15-H39: 1.094
C15-H40: 1.092
C16-H41: 1.094
C17-H42: 1.091
C17-H43: 1.091
C18-H44: 1.089
C18-H45: 1.089
C19-H46: 1.087
C19-H47: 1.090
C20-H48: 1.091

angle: value (degrees)
C1-C2-C3: 108.2
C1-C2-C4: 110.4
C3-C2-C4: 114.5
C2-C4-C5: 108.6
C2-C4-C20: 113.5
C5-C4-C20: 112.9
C4-C5-C6: 117.1
C4-C5-C14: 111.1
C6-C5-C14: 109.5
C5-C6-C7: 115.7
C6-C7-C8: 113.3
C7-C8-C9: 121.4
C7-C8-N13: 118.0
C9-C8-N13: 120.6